**Conformers, computed (gas phase, atoms numbered as in the SMILES, hydrogens last, ±0.1 kcal/mol)**

C#C[C@H]1CC[C@H]2CCN[C@@]2(OCC(=O)OC)N1

{"conformer": "1", "shape": "N9-C10-O11-C12 15°; C10-O11-C12-C13 65°; O11-C12-C13-O14 5°; C12-C13-O15-C16 -179°; hydrogen bond N17-H···O14 2.10 Å", "delta_e_kcal_per_mol": 0.00}
{"conformer": "2", "shape": "N9-C10-O11-C12 58°; C10-O11-C12-C13 -96°; O11-C12-C13-O14 6°; C12-C13-O15-C16 -179°; hydrogen bond N9-H···O14 2.18 Å", "delta_e_kcal_per_mol": 0.77}
{"conformer": "3", "shape": "N9-C10-O11-C12 50°; C10-O11-C12-C13 107°; O11-C12-C13-O14 153°; C12-C13-O15-C16 -179°", "delta_e_kcal_per_mol": 1.23}
{"conformer": "4", "shape": "N9-C10-O11-C12 -51°; C10-O11-C12-C13 73°; O11-C12-C13-O14 -143°; C12-C13-O15-C16 -179°", "delta_e_kcal_per_mol": 1.52}
{"conformer": "5", "shape": "N9-C10-O11-C12 57°; C10-O11-C12-C13 161°; O11-C12-C13-O14 -17°; C12-C13-O15-C16 177°", "delta_e_kcal_per_mol": 2.19}

C#C[C@H]1CC[C@@H]2CCN[C@]2(OCC(=O)OC)N1

{"conformer": "1", "shape": "N9-C10-O11-C12 180°; C10-O11-C12-C13 -107°; O11-C12-C13-O14 12°; C12-C13-O15-C16 -179°; C2 on C3 equatorial; C7 on C6 equatorial; N9 on C10 axial; O11 on C10 equatorial", "delta_e_kcal_per_mol": 0.00}
{"conformer": "2", "shape": "N9-C10-O11-C12 -48°; C10-O11-C12-C13 87°; O11-C12-C13-O14 -142°; C12-C13-O15-C16 177°; C2 on C3 equatorial; C7 on C6 equatorial; N9 on C10 axial; O11 on C10 equatorial", "delta_e_kcal_per_mol": 0.61}
{"conformer": "3", "shape": "N9-C10-O11-C12 -58°; C10-O11-C12-C13 96°; O11-C12-C13-O14 -5°; C12-C13-O15-C16 180°; C2 on C3 axial; C7 on C6 axial; N9 on C10 equatorial; O11 on C10 axial; hydrogen bond N9-H···O14 2.23 Å", "delta_e_kcal_per_mol": 0.79}
{"conformer": "4", "shape": "N9-C10-O11-C12 -93°; C10-O11-C12-C13 66°; O11-C12-C13-O14 7°; C12-C13-O15-C16 -178°; C2 on C3 equatorial; C7 on C6 equatorial; N9 on C10 axial; O11 on C10 equatorial; hydrogen bond N9-H···O14 2.03 Å", "delta_e_kcal_per_mol": 1.64}
{"conformer": "5", "shape": "N9-C10-O11-C12 -177°; C10-O11-C12-C13 -164°; O11-C12-C13-O14 5°; C12-C13-O15-C16 -179°; C2 on C3 equatorial; C7 on C6 equatorial; N9 on C10 axial; O11 on C10 equatorial", "delta_e_kcal_per_mol": 1.92}